**Computed conformers (isolated molecules, atoms numbered as in the SMILES, hydrogens last, ±0.004 eV)**

CC(=O)CCC[C@H](Br)c1ccc(C)cc1:

conformer	shape	energy above the lowest (eV)
1	C1-C2-C4-C5 169°; C2-C4-C5-C6 -62°; C4-C5-C6-C7 -62°; C5-C6-C7-Br8 -162°; C6-C7-C9-C10 -130°	0.000
2	C1-C2-C4-C5 -171°; C2-C4-C5-C6 70°; C4-C5-C6-C7 -179°; C5-C6-C7-Br8 -175°; C6-C7-C9-C10 -146°	0.003
3	C1-C2-C4-C5 -171°; C2-C4-C5-C6 70°; C4-C5-C6-C7 -178°; C5-C6-C7-Br8 -176°; C6-C7-C9-C10 38°	0.005
4	C1-C2-C4-C5 170°; C2-C4-C5-C6 -72°; C4-C5-C6-C7 176°; C5-C6-C7-Br8 -177°; C6-C7-C9-C10 57°	0.015
5	C1-C2-C4-C5 -173°; C2-C4-C5-C6 71°; C4-C5-C6-C7 -179°; C5-C6-C7-Br8 -64°; C6-C7-C9-C10 53°	0.020

CO[C@H]1[C@H](N(C)CCO)[C@H](NCN)SC[C@H]1S(C)(=O)=O:

conformer	shape	energy above the lowest (eV)
1	C1-O2-C3-C4 141°; C3-C4-N5-C6 -149°; C4-N5-C7-C8 -153°; N5-C7-C8-O9 50°; C7-C8-O9-H33 -36°; O2 on C3 equatorial; N5 on C4 equatorial; N11 on C10 axial; S17 on C16 axial; hydrogen bond O9-H···N5 2.14 Å	0.000
2	C1-O2-C3-C4 110°; C3-C4-N5-C6 99°; C4-N5-C7-C8 97°; N5-C7-C8-O9 -46°; C7-C8-O9-H33 -86°; O2 on C3 axial; N5 on C4 axial; N11 on C10 equatorial; S17 on C16 equatorial; hydrogen bond O9-H···O20 2.01 Å	0.029
3	C1-O2-C3-C4 153°; C3-C4-N5-C6 -44°; C4-N5-C7-C8 65°; N5-C7-C8-O9 58°; C7-C8-O9-H33 160°; hydrogen bond N11-H···N5 2.08 Å	0.054
4	C1-O2-C3-C4 91°; C3-C4-N5-C6 -90°; C4-N5-C7-C8 -157°; N5-C7-C8-O9 -87°; C7-C8-O9-H33 -178°; O2 on C3 axial; N5 on C4 axial; N11 on C10 equatorial; S17 on C16 equatorial	0.057
5	C1-O2-C3-C4 145°; C3-C4-N5-C6 -33°; C4-N5-C7-C8 -96°; N5-C7-C8-O9 59°; C7-C8-O9-H33 -62°; hydrogen bond O9-H···O2 1.80 Å	0.158

COC(=O)c1ccccc1C(=O)Nc1[nH]cnc1[Si](C)(C)C:

conformer	shape	energy above the lowest (eV)
1	C1-O2-C3-O4 0°; O2-C3-C5-C6 -42°; C9-C10-C11-O12 31°; C10-C11-N13-C14 -179°; C11-N13-C14-N15 1°; hydrogen bond N13-H···O4 1.81 Å; hydrogen bond N15-H···O12 2.01 Å	0.000
2	C1-O2-C3-O4 5°; O2-C3-C5-C6 -137°; C9-C10-C11-O12 51°; C10-C11-N13-C14 -172°; C11-N13-C14-N15 -8°; hydrogen bond N15-H···O12 2.04 Å	0.001
3	C1-O2-C3-O4 7°; O2-C3-C5-C6 -141°; C9-C10-C11-O12 -123°; C10-C11-N13-C14 -178°; C11-N13-C14-N15 -1°; hydrogen bond N15-H···O12 2.03 Å	0.039
4	C1-O2-C3-O4 1°; O2-C3-C5-C6 -31°; C9-C10-C11-O12 114°; C10-C11-N13-C14 180°; C11-N13-C14-N15 1°; hydrogen bond N15-H···O12 2.03 Å	0.053

CS(=O)(=O)[C@H]1CN(S)CCO1:

conformer	shape	energy above the lowest (eV)
1	C1-S2-C5-C6 -174°; C6-N7-S8-H18 63°; S2 on C5 equatorial; S8 on N7 equatorial	0.000
2	C1-S2-C5-C6 -75°; C6-N7-S8-H18 64°; S2 on C5 equatorial; S8 on N7 equatorial	0.031
3	C1-S2-C5-C6 -174°; C6-N7-S8-H18 -116°; S2 on C5 equatorial; S8 on N7 equatorial	0.109
4	C1-S2-C5-C6 -74°; C6-N7-S8-H18 -67°; S2 on C5 equatorial; S8 on N7 axial	0.129
5	C1-S2-C5-C6 -75°; C6-N7-S8-H18 -116°; S2 on C5 equatorial; S8 on N7 equatorial	0.129

Fc1ccc([C@H]2CCC=C2[C@H]2CO2)cc1:

conformer	shape	energy above the lowest (eV)
1	C4-C5-C6-C7 -76°; C9-C10-C11-C12 153°	0.000
2	C4-C5-C6-C7 -67°; C9-C10-C11-C12 -68°	0.045
3	C4-C5-C6-C7 -72°; C9-C10-C11-C12 21°	0.101

Fc1ccc([C@H]2CCC=C2[C@@H]2CO2)cc1:

conformer	shape	energy above the lowest (eV)
1	C4-C5-C6-C7 -66°; C9-C10-C11-C12 69°	0.000
2	C4-C5-C6-C7 -56°; C9-C10-C11-C12 74°	0.015
3	C4-C5-C6-C7 -79°; C9-C10-C11-C12 -146°	0.031
4	C4-C5-C6-C7 -55°; C9-C10-C11-C12 -40°	0.056